Calculated geometry (gas phase, Å, at the energy minimum)

18
C5H12Si
C 0.2334 -0.7255 -0.0853
H -0.0512 -1.1125 -2.7813
H 1.9476 -1.1423 -1.2560
H -0.9686 -0.5202 3.4815
C -0.2533 0.0678 0.8844
H -0.2409 0.6103 -2.4771
Si -1.4662 -0.6521 2.0946
C 0.4852 -0.2008 -2.5191
H -1.6813 -2.0800 1.7877
H -2.7582 0.0653 2.0256
H 1.7290 0.5622 -0.9308
C 0.1217 1.5181 1.0537
C 1.1956 -0.3549 -1.1745
H 0.7139 1.9025 0.2266
H 0.6900 1.6642 1.9742
H -0.7736 2.1368 1.1364
H -0.1187 -1.7535 -0.1248
H 1.1956 0.0146 -3.3158

Structure: CC/C=C(\C)[SiH3]

27
C8H18Si
Si 0.1557 0.7332 -0.8928
H 0.0209 -0.5978 2.7146
C 1.9143 0.4071 -1.4434
H -0.9921 -0.2171 -2.8651
H 0.3733 3.2166 -0.8810
H -1.5803 -2.5543 0.6694
H -2.0506 -0.2362 -1.4547
H -1.3096 2.7385 -1.0932
H -0.4508 -3.9034 0.8394
H -0.1834 2.6208 -2.4422
H -1.2893 2.2420 1.4418
H -0.4088 1.5924 2.8293
C 0.1505 -0.5970 1.6317
H 2.2273 -0.6172 -1.2416
H 0.7193 -1.8511 -0.0099
H 1.3422 -2.3503 1.5455
C -0.7052 -2.9118 1.2114
H 2.6062 1.0720 -0.9245
H 2.0195 0.5855 -2.5151
H 0.4170 2.5818 1.6215
H -0.9811 -3.0062 2.2618
C -0.2823 2.4905 -1.3631
H -0.7979 -1.4612 -1.6311
C -0.0090 0.5625 0.9747
C 0.4614 -1.9400 1.0448
C -0.3405 1.8086 1.7627
C -1.0268 -0.4077 -1.7908

Structure: CC/C=C(/C)[Si](C)(C)C

25
C11H13F
H -1.3339 1.2920 0.9021
H 2.3344 0.8263 2.7083
C 2.7990 1.4587 1.9527
H 0.4885 -2.4678 0.4670
H 3.8454 1.5992 2.2199
H -0.8644 -1.9249 -1.8812
H -3.2529 -1.7322 -2.4985
H 3.1603 -0.1385 0.5528
H 2.1181 -1.8046 0.3276
C 1.1218 -1.7875 -0.1026
H 2.3089 2.4319 1.9858
C 1.2284 0.7106 0.1584
H 1.1950 -2.1888 -1.1147
C 2.6631 0.8292 0.5669
C -1.4755 -1.1730 -1.4030
C -3.0806 0.7505 -0.2003
C 0.5316 -0.4046 -0.1106
F -4.8919 -0.0137 -1.4863
H -3.7268 1.4779 0.2683
C -3.5935 -0.1107 -1.1526
H 3.1852 1.4568 -0.1598
C -1.7389 0.6414 0.1401
C -2.8153 -1.0763 -1.7608
C -0.9072 -0.3088 -0.4622
H 0.7013 1.6570 0.0826

Structure: CC/C=C(\C)c1ccc(F)cc1

24
C10H13N
C 1.9369 0.1393 0.6700
H -0.5079 2.5073 -2.8000
H -1.9748 -1.6557 0.7304
C 0.7613 -0.6043 0.7972
H -1.5211 2.8695 -1.4061
C -1.4561 2.2740 -2.3159
C -0.4884 -0.2351 0.0923
C -1.7751 -0.5843 0.7880
C 0.8216 -1.7204 1.6331
C -1.5492 0.7833 -1.9938
C 3.0825 -0.2691 1.3369
H 0.5677 0.5046 -1.5386
H -1.5093 0.2163 -2.9275
H -0.0465 -2.3429 1.7950
C -0.4201 0.3402 -1.1187
H -1.7220 -0.3215 1.8443
H 3.9955 0.3052 1.2445
H 2.0763 -2.9236 2.8904
H -2.6245 -0.0687 0.3509
H 1.9562 1.0425 0.0770
H -2.2595 2.5809 -2.9838
C 2.0205 -2.0498 2.2534
N 3.1486 -1.3501 2.1203
H -2.5128 0.5622 -1.5392

Structure: CC/C=C(\C)c1ccncc1

18
C6H8O4
H -0.8940 2.2169 -2.7222
C 0.9625 -0.5518 0.4426
H -1.0291 -2.1297 1.3716
O -2.0389 0.8688 -0.8184
C 1.6218 -1.6006 1.2497
C -0.3617 -0.4218 0.2666
O 2.9636 -1.4697 1.1592
C -0.3787 2.5987 -1.8450
C -1.4396 -1.2902 0.8263
H 1.6310 0.1497 -0.0311
H -1.0611 3.2220 -1.2739
H -2.0803 -1.6372 0.0172
H 0.5055 3.1561 -2.1299
O 0.0967 1.5156 -1.0378
H 3.3390 -2.1707 1.7063
O 1.1058 -2.4645 1.9131
C -0.8679 0.7069 -0.5798
H -2.0747 -0.6984 1.4855

Structure: COC(=O)/C(C)=C/C(=O)O

27
C9H16O2
C -0.0837 3.7281 1.8517
H 0.8459 4.2281 1.5931
C 1.7948 -0.6469 1.1097
C -1.8338 -0.7726 -1.8470
C -0.5842 -1.0889 -1.0218
H -1.7117 -2.1283 0.5134
H -2.0877 -1.6139 -2.4923
C 0.7071 0.3117 0.7260
H -1.6709 0.1028 -2.4769
H 1.7331 -1.5795 0.5628
C -0.8804 -2.3235 -0.1642
O -0.1867 2.4783 1.1655
H -2.6869 -0.5706 -1.1983
H 0.7685 -0.5034 -2.6145
H 1.7438 -0.8619 2.1766
H 2.7704 -0.1971 0.9318
H 0.2966 -2.2053 -2.6474
O 1.6917 1.8705 2.2242
H -0.1158 3.5751 2.9272
H -0.9367 4.3101 1.5216
H 1.4864 -1.6389 -1.4757
C -0.2827 0.1221 -0.1604
H -1.1561 -3.1601 -0.8081
H -0.0243 -2.6265 0.4341
C 0.5665 -1.3754 -1.9925
H -0.9649 0.9542 -0.2863
C 0.8017 1.6114 1.4478

Structure: COC(=O)/C(C)=C/C(C)(C)C